**Effects of one substituent (computed, isolated molecules, 298.15 K, machine-learned potential, ±0.03 eV)**

Bond dissociation enthalpy

substituent: molecule; product; bond dissociation enthalpy (eV)
vinyl: C=CCC(C=O)C(=C)C; [CH2]C=C + C=C(C)[CH]C=O; 2.447
4-cyanophenyl: C=C(C)C(C=O)Cc1ccc(C#N)cc1; C=C(C)[CH]C=O + [CH2]c1ccc(C#N)cc1; 2.540
amino: C=C(C)C(C=O)CN; C=C(C)[CH]C=O + [CH2]N; 2.766
chloro: C=C(C)C(C=O)CCl; C=C(C)[CH]C=O + [CH2]Cl; 3.006
H: C=C(C)C(C)C=O; C=C(C)[CH]C=O + [CH3]; 3.086
difluoromethyl: C=C(C)C(C=O)CC(F)F; C=C(C)[CH]C=O + [CH2]C(F)F; 3.180

Deprotonation enthalpy

substituent: molecule; product; deprotonation enthalpy (eV)
nitro: O=[N+]([O-])COCBr; O=[N+]([O-])[CH-]OCBr; 15.077
formyl: O=CCOCBr; O=C[CH-]OCBr; 15.201
acetyl: CC(=O)COCBr; CC(=O)[CH-]OCBr; 15.337
carboxy: O=C(O)COCBr; O=C(O)[CH-]OCBr; 15.517
methylsulfonyl: CS(=O)(=O)COCBr; CS(=O)(=O)[CH-]OCBr; 15.534
methoxycarbonyl: COC(=O)COCBr; COC(=O)[CH-]OCBr; 15.656
cyano: N#CCOCBr; N#C[CH-]OCBr; 15.693
carbamoyl: NC(=O)COCBr; NC(=O)[CH-]OCBr; 15.848

Proton affinity

substituent: molecule; product; proton affinity (eV)
fluoro: CC(=O)NN1CCN(F)CC1; CC(=O)N[NH+]1CCN(F)CC1; 9.432
chloro: CC(=O)NN1CCN(Cl)CC1; CC(=O)N[NH+]1CCN(Cl)CC1; 9.511
bromo: CC(=O)NN1CCN(Br)CC1; CC(=O)N[NH+]1CCN(Br)CC1; 9.542
carboxy: CC(=O)NN1CCN(C(=O)O)CC1; CC(=O)N[NH+]1CCN(C(=O)O)CC1; 9.557
ethynyl: C#CN1CCN(NC(C)=O)CC1; C#CN1CC[NH+](NC(C)=O)CC1; 9.594
methoxycarbonyl: COC(=O)N1CCN(NC(C)=O)CC1; COC(=O)N1CC[NH+](NC(C)=O)CC1; 9.616
hydroxy: CC(=O)NN1CCN(O)CC1; CC(=O)N[NH+]1CCN(O)CC1; 9.643
vinyl: C=CN1CCN(NC(C)=O)CC1; C=CN1CC[NH+](NC(C)=O)CC1; 9.672
acetoxy: CC(=O)NN1CCN(OC(C)=O)CC1; CC(=O)N[NH+]1CCN(OC(C)=O)CC1; 9.698
carbamoyl: CC(=O)NN1CCN(C(N)=O)CC1; CC(=O)N[NH+]1CCN(C(N)=O)CC1; 9.709
methylthio: CSN1CCN(NC(C)=O)CC1; CSN1CC[NH+](NC(C)=O)CC1; 9.738
benzyl: CC(=O)NN1CCN(Cc2ccccc2)CC1; CC(=O)N[NH+]1CCN(Cc2ccccc2)CC1; 9.833